# Computed effects of one substituent (gas phase, 298.15 K, machine-learned potential, ±0.6 kcal/mol)

## Bond dissociation enthalpy

substituent	molecule	product	bond dissociation enthalpy (kcal/mol)
H	CC(=O)Oc1cnccn1	CC(=O)Oc1cnc[c]n1 + [H]	108.5
methoxy	COc1cnc(OC(C)=O)cn1	COc1[c]nc(OC(C)=O)cn1 + [H]	108.6
hydroxy	CC(=O)Oc1cnc(O)cn1	CC(=O)Oc1cnc(O)[c]n1 + [H]	109.1
fluoro	CC(=O)Oc1cnc(F)cn1	CC(=O)Oc1cnc(F)[c]n1 + [H]	109.4
acetamido	CC(=O)Nc1cnc(OC(C)=O)cn1	CC(=O)Nc1[c]nc(OC(C)=O)cn1 + [H]	109.9

substituent	molecule	product	bond dissociation enthalpy (kcal/mol)
mercapto	NC(=O)C(S)NC(=O)c1ccccc1	NC(=O)C(S)NC(=O)c1cc[c]cc1 + [H]	112.9
formyl	NC(=O)C(C=O)NC(=O)c1ccccc1	NC(=O)C(C=O)NC(=O)c1cc[c]cc1 + [H]	112.9
bromo	NC(=O)C(Br)NC(=O)c1ccccc1	NC(=O)C(Br)NC(=O)c1cc[c]cc1 + [H]	113.0
methoxycarbonyl	COC(=O)C(NC(=O)c1ccccc1)C(N)=O	COC(=O)C(NC(=O)c1cc[c]cc1)C(N)=O + [H]	113.0
H	NC(=O)CNC(=O)c1ccccc1	NC(=O)CNC(=O)c1cc[c]cc1 + [H]	113.0

## Proton affinity

substituent	molecule	product	proton affinity (kcal/mol)
nitro	COOc1ncccc1[N+](=O)[O-]	COOc1[nH+]cccc1[N+](=O)[O-]	214.2
methoxycarbonyl	COOc1ncccc1C(=O)OC	COOc1[nH+]cccc1C(=O)OC	225.1
methyl	COOc1ncccc1C	COOc1[nH+]cccc1C	228.3
ethyl	CCc1cccnc1OOC	CCc1ccc[nH+]c1OOC	229.0
phenyl	COOc1ncccc1-c1ccccc1	COOc1[nH+]cccc1-c1ccccc1	229.2